# Computed conformers (gas phase, atoms numbered as in the SMILES, hydrogens last, ±0.004 eV)

## O[C@@H]([SiH3])/C=C/CF

conformer  shape                                                  ΔE (eV)
1          H8-O1-C2-Si3 -180°; O1-C2-C4-C5 -13°; C4-C5-C6-F7 0°   0.000
2          H8-O1-C2-Si3 61°; O1-C2-C4-C5 -8°; C4-C5-C6-F7 2°      0.038
3          H8-O1-C2-Si3 53°; O1-C2-C4-C5 137°; C4-C5-C6-F7 -118°  0.078
4          H8-O1-C2-Si3 -60°; O1-C2-C4-C5 130°; C4-C5-C6-F7 124°  0.110

## CO/C(=N/O)c1c(C)ccc(O)c1F

conformer  shape                                                                        ΔE (eV)
1          C1-O2-C3-N4 2°; C3-N4-O5-H18 178°; O2-C3-C6-C7 -106°; C10-C11-O12-H24 -180°  0.000
2          C1-O2-C3-N4 1°; C3-N4-O5-H18 -178°; O2-C3-C6-C7 67°; C10-C11-O12-H24 179°    0.004
3          C1-O2-C3-N4 3°; C3-N4-O5-H18 176°; O2-C3-C6-C7 -105°; C10-C11-O12-H24 -2°    0.121

## CO/C(=N\O)c1c(C)ccc(O)c1F

conformer  shape                                                                         ΔE (eV)
1          C1-O2-C3-N4 179°; C3-N4-O5-H18 179°; O2-C3-C6-C7 99°; C10-C11-O12-H24 179°    0.000
2          C1-O2-C3-N4 162°; C3-N4-O5-H18 1°; O2-C3-C6-C7 117°; C10-C11-O12-H24 178°     0.011
3          C1-O2-C3-N4 43°; C3-N4-O5-H18 180°; O2-C3-C6-C7 -119°; C10-C11-O12-H24 -180°  0.019
4          C1-O2-C3-N4 -37°; C3-N4-O5-H18 -180°; O2-C3-C6-C7 71°; C10-C11-O12-H24 179°   0.066
5          C1-O2-C3-N4 179°; C3-N4-O5-H18 179°; O2-C3-C6-C7 102°; C10-C11-O12-H24 1°     0.115

## COC(=O)[C@@H]1CO[C@@H]([C@@H](N)OC)[C@H]1[C@H](CO)C[N+](=O)[O-]

conformer  shape                                                                                                                          ΔE (eV)
1          C1-O2-C3-O4 1°; O2-C3-C5-C6 -23°; O7-C8-C9-N10 -179°; C8-C9-N10-H29 -177°; C8-C9-O11-C12 94°; hydrogen bond O16-H···O4 1.95 Å  0.000
2          C1-O2-C3-O4 4°; O2-C3-C5-C6 -134°; O7-C8-C9-N10 -53°; C8-C9-N10-H29 -84°; C8-C9-O11-C12 173°                                   0.069
3          C1-O2-C3-O4 3°; O2-C3-C5-C6 -71°; O7-C8-C9-N10 72°; C8-C9-N10-H29 73°; C8-C9-O11-C12 86°                                       0.095
4          C1-O2-C3-O4 1°; O2-C3-C5-C6 -80°; O7-C8-C9-N10 -61°; C8-C9-N10-H29 43°; C8-C9-O11-C12 170°                                     0.096
5          C1-O2-C3-O4 -1°; O2-C3-C5-C6 -69°; O7-C8-C9-N10 -57°; C8-C9-N10-H29 -177°; C8-C9-O11-C12 173°                                  0.160

## C#C[C@@H](CC1CCNCC1)[C@@H]1CCCC[C@@H]([C@H](O)[C@@H]2CCOO2)C1

conformer  shape                                                                                                                                                       ΔE (eV)
1          C2-C3-C4-C5 -59°; C3-C4-C5-C6 -60°; C2-C3-C11-C12 65°; C15-C16-C17-O18 81°; C16-C17-O18-H50 -176°; C4 on C5 equatorial; hydrogen bond O18-H···O23 2.21 Å    0.000
2          C2-C3-C4-C5 -87°; C3-C4-C5-C6 -175°; C2-C3-C11-C12 61°; C15-C16-C17-O18 79°; C16-C17-O18-H50 -101°; C4 on C5 equatorial; hydrogen bond O18-H···O22 2.06 Å   0.115
3          C2-C3-C4-C5 72°; C3-C4-C5-C6 -67°; C2-C3-C11-C12 -57°; C15-C16-C17-O18 -46°; C16-C17-O18-H50 -76°; C4 on C5 equatorial; hydrogen bond O18-H···O22 2.12 Å    0.142
4          C2-C3-C4-C5 -90°; C3-C4-C5-C6 -176°; C2-C3-C11-C12 168°; C15-C16-C17-O18 78°; C16-C17-O18-H50 -102°; C4 on C5 equatorial; hydrogen bond O18-H···O22 2.04 Å  0.179
5          C2-C3-C4-C5 -52°; C3-C4-C5-C6 -56°; C2-C3-C11-C12 174°; C15-C16-C17-O18 -32°; C16-C17-O18-H50 66°; C4 on C5 equatorial                                      0.185

## C#C[C@@H](CC1CCNCC1)[C@@H]1CCCC[C@H]([C@@H](O)[C@@H]2CCOO2)C1

conformer  shape                                                                                                                                                        ΔE (eV)
1          C2-C3-C4-C5 -63°; C3-C4-C5-C6 -64°; C2-C3-C11-C12 -65°; C15-C16-C17-O18 -49°; C16-C17-O18-H50 -60°; C4 on C5 equatorial                                      0.000
2          C2-C3-C4-C5 -62°; C3-C4-C5-C6 -62°; C2-C3-C11-C12 -65°; C15-C16-C17-O18 -49°; C16-C17-O18-H50 -162°; C4 on C5 equatorial                                     0.023
3          C2-C3-C4-C5 -136°; C3-C4-C5-C6 -59°; C2-C3-C11-C12 69°; C15-C16-C17-O18 169°; C16-C17-O18-H50 178°; C4 on C5 equatorial; hydrogen bond O18-H···O22 2.19 Å    0.024
4          C2-C3-C4-C5 -85°; C3-C4-C5-C6 -175°; C2-C3-C11-C12 -67°; C15-C16-C17-O18 -67°; C16-C17-O18-H50 -179°; C4 on C5 equatorial; hydrogen bond O18-H···O22 2.21 Å  0.033
5          C2-C3-C4-C5 -91°; C3-C4-C5-C6 62°; C2-C3-C11-C12 165°; C15-C16-C17-O18 63°; C16-C17-O18-H50 168°; C4 on C5 equatorial; hydrogen bond O18-H···O22 2.14 Å      0.047